# Conformers of C1CC[C@H]2CCCN[C@H]3CCC[C@]23CC1 (computed, gas phase, atoms numbered as in the SMILES, hydrogens last, machine-learned potential, ±0.1 kcal/mol)

{"conformer": "1", "shape": "differs in other angles", "relative_energy_kcal_per_mol": 0.00}
{"conformer": "2", "shape": "differs in other angles", "relative_energy_kcal_per_mol": 1.05}
{"conformer": "3", "shape": "differs in other angles", "relative_energy_kcal_per_mol": 2.29}